## Reaction energies (calculated, gas phase, 298.15 K, from a machine-learned potential, ±0.6 kcal/mol)

| reaction | reaction enthalpy (kcal/mol) |
| --- | --- |
| CCN1CCOC(O)C1 + chlorine (ClCl) = CCN1CCOC(O)C1Cl + hydrogen chloride (Cl) | -33.4 |
| CCN1CCOC(O)C1 + chlorine (ClCl) = CCN1CC(O)OC(Cl)C1 + hydrogen chloride (Cl) | -31.0 |
| CCN1CCOC(O)C1 + methane (C) = ethane (CC) + CN1CCOC(O)C1 | 3.6 |
| CCN1CCOC(O)C1 = CCN1CCOC(=O)C1 + hydrogen ([H][H]) | 9.1 |
| CCN1CCOCC1 + chlorine (ClCl) = CC(Cl)N1CCOCC1 + hydrogen chloride (Cl) | -35.9 |
| CCN1CCOCC1 + chlorine (ClCl) = CCN1CCOC(Cl)C1 + hydrogen chloride (Cl) | -32.7 |
| CCN1CCOCC1 + methane (C) = ethane (CC) + CN1CCOCC1 | 3.5 |